Computed positions (Å) and forces (eV/Å, ±0.009), distorted molecules. Atoms in the order of the SMILES, hydrogens last

# C#CC[C@H]1C=CCC[C@@H]1C(C)(C)C

Energy above the relaxed shape: 2.24 eV

C1: at (0.96, 3.85, -0.38); force (-1.04, -3.30, -3.02)
C2: at (0.70, 2.94, -1.19); force (1.03, 0.90, 1.52)
C3: at (0.50, 1.66, -1.94); force (-0.25, 2.39, -1.30)
C4: at (-0.36, 0.73, -1.22); force (1.92, -5.17, 3.44)
C5: at (-0.66, -0.49, -2.05); force (-4.06, 7.11, -1.92)
C6: at (-0.32, -1.69, -2.01); force (3.00, -5.70, 0.28)
C7: at (0.73, -2.27, -1.11); force (-0.49, 1.79, 2.98)
C8: at (1.45, -1.04, -0.38); force (-1.07, -0.32, -0.62)
C9: at (0.44, 0.04, 0.11); force (1.45, 3.26, -0.93)
C10: at (-0.43, -0.20, 1.36); force (-1.06, 0.02, -2.21)
C11: at (-1.70, -0.98, 0.99); force (1.04, -2.64, 0.20)
C12: at (0.32, -0.95, 2.37); force (3.37, 0.41, 0.51)
C13: at (-0.93, 1.11, 1.94); force (5.03, 1.16, -2.40)
H14: at (1.03, 4.76, 0.09); force (0.23, 1.34, 0.91)
H15: at (-0.05, 1.89, -2.90); force (0.71, -0.01, 0.65)
H16: at (1.42, 1.15, -2.22); force (0.28, 0.37, 0.05)
H17: at (-1.24, 1.13, -0.81); force (-1.20, 0.78, 0.10)
H18: at (-1.43, -0.14, -2.81); force (0.82, -0.95, 0.45)
H19: at (-0.65, -2.40, -2.74); force (-0.66, -0.18, -0.48)
H20: at (1.53, -2.80, -1.57); force (0.19, -0.76, -0.78)
H21: at (0.24, -2.93, -0.30); force (0.83, 0.76, -1.27)
H22: at (2.17, -0.55, -1.09); force (-0.71, -0.49, 0.50)
H23: at (2.04, -1.38, 0.47); force (0.08, -0.07, 0.03)
H24: at (1.11, 0.91, 0.44); force (-0.62, -1.07, -0.32)
H25: at (-1.44, -2.07, 0.63); force (-0.54, 2.10, 0.58)
H26: at (-2.24, -1.10, 1.93); force (-0.47, -0.02, -0.24)
H27: at (-2.28, -0.49, 0.23); force (-0.40, 0.16, -0.18)
H28: at (1.28, -0.37, 2.70); force (-1.32, -1.03, -0.92)
H29: at (-0.22, -0.93, 3.26); force (-1.05, -0.68, 1.44)
H30: at (0.60, -1.96, 2.03); force (-0.21, 0.42, 0.46)
H31: at (-1.35, 1.72, 1.22); force (-1.57, 0.81, -1.38)
H32: at (-1.49, 0.94, 2.73); force (-2.77, -0.55, 3.57)
H33: at (-0.06, 1.78, 2.20); force (-0.47, -0.87, 0.30)

# CS[C@H]1O[C@@H]1CC(=O)O

Energy above the relaxed shape: 7.42 eV

C1: at (0.43, 2.87, -2.07); force (-16.39, -2.16, 0.31)
S2: at (-0.29, 2.42, -0.47); force (0.13, -1.24, -0.23)
C3: at (0.03, 0.63, -0.54); force (2.74, 2.62, 2.61)
O4: at (1.49, 0.42, -0.47); force (-1.36, -1.42, 0.61)
C5: at (0.66, 0.02, 0.69); force (-7.26, -12.07, -20.13)
C6: at (0.30, -1.54, 0.87); force (1.64, 0.86, -4.38)
C7: at (-0.95, -1.63, 1.66); force (7.49, -16.25, -8.70)
O8: at (-1.35, -0.92, 2.32); force (-8.26, 13.49, 11.26)
O9: at (-1.32, -3.20, 1.87); force (3.42, 2.63, -3.55)
H10: at (1.26, 2.68, -2.23); force (14.05, -3.00, -2.27)
H11: at (0.10, 3.81, -2.11); force (-0.53, 3.98, -0.67)
H12: at (-0.32, 2.28, -3.00); force (2.35, 1.58, 2.64)
H13: at (-0.41, 0.07, -1.30); force (-0.86, -0.80, -0.65)
H14: at (0.92, 0.39, 1.37); force (6.23, 10.69, 18.17)
H15: at (1.17, -2.09, 1.28); force (-0.93, 0.16, 0.24)
H16: at (0.19, -1.96, -0.24); force (0.06, 0.71, 2.50)
H17: at (-2.01, -3.26, 2.47); force (-2.54, 0.22, 2.21)